## Bond strengths of C=Cc1cscc1Br, calculated (gas phase, 298.15 K, some bonds left out, machine-learned potential, ±0.5 kcal/mol)

bond: radicals formed, bond dissociation enthalpy (kcal/mol)
C-C: [CH]=C + Brc1[c]csc1, 119.9
C-Br: C=Cc1[c]csc1 + [Br], 82.4
C-H: [CH]=Cc1cscc1Br + [H], 111.1
C-H: C=[C]c1cscc1Br + [H], 104.0
C-H: C=Cc1[c]scc1Br + [H], 117.5